Calculated electron affinities of radicals (gas phase, 298.15 K, from a machine-learned potential, ±0.7 kcal/mol):

radical	anion	electron affinity (kcal/mol)
[NH]CCOc1cnnnc1	[NH-]CCOc1cnnnc1	38.6
NCCOC(=O)[C]1CC1C(=O)Nc1cnc2ccccc2n1	NCCOC(=O)[C-]1CC1C(=O)Nc1cnc2ccccc2n1	58.3
NCCOC(=O)C1C[C]1C(=O)Nc1cnc2ccccc2n1	NCCOC(=O)C1C[C-]1C(=O)Nc1cnc2ccccc2n1	63.6
NCC[N]C(=O)c1cc(COc2cc(F)ncn2)n[nH]1	NCC[N-]C(=O)c1cc(COc2cc(F)ncn2)n[nH]1	81.4
NCCOC(=O)C1CC1C(=O)[N]c1cnc2ccccc2n1	NCCOC(=O)C1CC1C(=O)[N-]c1cnc2ccccc2n1	82.1
NCCNC(=O)C1=CC(COc2cc(F)ncn2)=N[N]1	NCCNC(=O)c1cc(COc2cc(F)ncn2)n[n-]1	88.3